Bonds broken and formed (calculated, gas phase, 298.15 K, bond dissociation enthalpies in kJ/mol, machine-learned potential, ±1.8 kJ/mol):

NNc1ccno1 + [H][H] → Nc1ccno1 + N: ΔH -170 kJ/mol
  broken: N-N in NNc1ccno1 208, H-H in [H][H] 435
  formed: N-H in Nc1ccno1 364, N-H in N 449